Conformers of O/N=C(/CCl)Cc1ccccc1 (computed, gas phase, atoms numbered as in the SMILES, hydrogens last, ±0.004 eV)

conformer,shape,relative energy (eV)
1,H13-O1-N2-C3 -178°; N2-C3-C4-Cl5 -120°; N2-C3-C6-C7 -110°; C3-C6-C7-C8 -107°,0.000
2,H13-O1-N2-C3 -177°; N2-C3-C4-Cl5 122°; N2-C3-C6-C7 -93°; C3-C6-C7-C8 -128°,0.084